Calculated tautomeric equilibria (gas phase, 298.15 K, ±0.6 kcal/mol)

tautomer A: tautomer B | ΔH (A to B) (kcal/mol) | ΔG (A to B) (kcal/mol) | B at equilibrium (%)
CC(=O)OC(CC=CO)CC(=N)O: CC(=O)OC(CCC=O)CC(N)=O | -22.7 | -22.0 | >99
C=C(O)OC(C=C(N)O)CC=CO: CC(=O)OC(CCC=O)CC(N)=O | -57.6 | -58.9 | >99
CC(=O)OC(C=C(N)O)CCC=O: CC(=O)OC(CCC=O)CC(N)=O | -17.0 | -17.2 | >99
CC(=O)OC(CCC=O)CC(=N)O: CC(=O)OC(CCC=O)CC(N)=O | -12.4 | -11.9 | >99
C=C(O)OC(CCN(C)C)Cc1ccccc1: CC(=O)OC(CCN(C)C)Cc1ccccc1 | -24.9 | -26.1 | >99
C=C(O)OC(CCO)CCC=O: CC(=O)OC(CCO)CCC=O | -29.7 | -29.7 | >99
C=C(O)OC(CC=CO)CCO: CC(=O)OC(CCO)CCC=O | -37.8 | -37.3 | >99
CC(=O)OC(CC=CO)CCO: CC(=O)OC(CCO)CCC=O | -11.2 | -10.7 | >99
C=C(O)OC(CCS)CC(F)(F)F: CC(=O)OC(CCS)CC(F)(F)F | -25.7 | -27.0 | >99
C=C(O)OC(CCS)CC1CC1: CC(=O)OC(CCS)CC1CC1 | -27.0 | -27.9 | >99
C=C(O)OC(CO)CCC(C)(C)C: CC(=O)OC(CO)CCC(C)(C)C | -25.7 | -25.9 | >99